Computed bonds broken and formed (isolated molecules, 298.15 K, bond dissociation enthalpies in kJ/mol, from a machine-learned potential, ±2 kJ/mol)

C#CCCN(C=O)CO + hydrogen chloride (Cl) -> O=CN(CO)CCl + propyne (C#CC): ΔH 28 kJ/mol
  broken: C-C in C#CCCN(C=O)CO 306, Cl-H in hydrogen chloride (Cl) 431
  formed: C-Cl in O=CN(CO)CCl 326, C-H in propyne (C#CC) 383

FC1CN1 + bromine (BrBr) -> FC1NC1Br + hydrogen bromide (Br): ΔH -45 kJ/mol
  broken: C-H in FC1CN1 437, Br-Br in bromine (BrBr) 192
  formed: C-Br in FC1NC1Br 309, H-Br in hydrogen bromide (Br) 365

N#CC1C=CCCC1 + ammonia (N) -> NC1C=CCCC1 + hydrogen cyanide (C#N): ΔH 60 kJ/mol
  broken: C-C in N#CC1C=CCCC1 435, N-H in ammonia (N) 449
  formed: C-N in NC1C=CCCC1 296, C-H in hydrogen cyanide (C#N) 528

C#Cc1ccc(C(=O)O)cc1 + ammonia (N) -> Nc1ccc(C(=O)O)cc1 + acetylene (C#C): ΔH 33 kJ/mol
  broken: C-C in C#Cc1ccc(C(=O)O)cc1 584, N-H in ammonia (N) 449
  formed: C-N in Nc1ccc(C(=O)O)cc1 443, C-H in acetylene (C#C) 557

CN(C)CC(=O)CBr + chlorine (ClCl) -> CN(C)CC(=O)C(Cl)Br + hydrogen chloride (Cl): ΔH -102 kJ/mol
  broken: C-H in CN(C)CC(=O)CBr 381, Cl-Cl in chlorine (ClCl) 242
  formed: C-Cl in CN(C)CC(=O)C(Cl)Br 294, H-Cl in hydrogen chloride (Cl) 431